**Geometry and vibrations (computed, isolated molecules, Å, at the energy minimum)**

**N#CCC(=O)Nc1cccc(C2CC2)c1, C12H12N2O**

27
N#CCC(=O)Nc1cccc(C2CC2)c1 C12H12N2O
N -2.155 4.822 -0.980
C -2.454 3.778 -1.376
C -2.748 2.420 -1.818
C -1.829 1.331 -1.246
O -2.018 0.182 -1.590
N -0.870 1.763 -0.393
C 0.114 1.000 0.274
C 0.986 1.703 1.108
C 1.976 1.018 1.791
C 2.103 -0.360 1.648
C 1.236 -1.065 0.817
C 1.387 -2.534 0.678
C 0.173 -3.418 0.526
C 1.094 -3.216 -0.636
C 0.235 -0.377 0.126
H -3.767 2.156 -1.544
H -2.676 2.361 -2.902
H -0.841 2.753 -0.207
H 0.883 2.775 1.217
H 2.651 1.560 2.437
H 2.879 -0.890 2.184
H 2.203 -2.950 1.252
H -0.787 -2.924 0.499
H 0.186 -4.372 1.029
H 1.737 -4.032 -0.926
H 0.754 -2.588 -1.446
H -0.451 -0.896 -0.523

Vibrational wavenumbers, cm⁻¹: 20, 52, 66, 78, 84, 114, 153, 217, 257, 316, 345, 349, 351, 398, 463, 505, 541, 546, 553, 615, 649, 680, 706, 748, 791, 799, 833, 887, 906, 920, 936, 941, 948, 977, 985, 988, 1014, 1053, 1079, 1091, 1117, 1133, 1182, 1190, 1208, 1229, 1232, 1258, 1288, 1309, 1317, 1356, 1423, 1454, 1476, 1484, 1507, 1530, 1597, 1646, 1663, 1757, 2295, 3085, 3134, 3145, 3148, 3171, 3173, 3183, 3204, 3232, 3242, 3245, 3596
Zero-point energy: 136.0 kcal/mol
Entropy at 298.15 K (vibrations below 60 cm^-1 counted as 60): 492.5 J/(mol K)
Rotational constants (GHz): 1.130, 0.338, 0.266

**C=C[C@@H]1CCC[C@@H]1CC, C9H16**

25
C=C[C@@H]1CCC[C@@H]1CC C9H16
C 2.467 1.172 -0.267
C 1.248 0.808 -0.664
C 0.618 -0.516 -0.356
C 0.197 -1.247 -1.640
C -1.140 -0.598 -2.048
C -1.697 0.046 -0.759
C -0.737 -0.367 0.366
C -0.756 0.563 1.568
C 0.161 0.105 2.693
H 2.882 2.136 -0.524
H 3.083 0.508 0.327
H 0.663 1.503 -1.258
H 1.322 -1.110 0.229
H 0.046 -2.302 -1.406
H 0.954 -1.188 -2.421
H -1.825 -1.336 -2.462
H -0.985 0.155 -2.819
H -1.706 1.135 -0.846
H -2.720 -0.261 -0.543
H -1.017 -1.372 0.703
H -0.469 1.568 1.246
H -1.782 0.637 1.937
H -0.097 -0.904 3.018
H 1.202 0.098 2.370
H 0.086 0.765 3.557

Vibrational wavenumbers, cm⁻¹: 78, 86, 110, 138, 201, 220, 263, 314, 354, 417, 474, 595, 649, 708, 774, 808, 850, 857, 908, 931, 933, 964, 993, 1003, 1024, 1053, 1072, 1076, 1087, 1136, 1181, 1219, 1230, 1240, 1281, 1289, 1295, 1318, 1327, 1330, 1346, 1357, 1372, 1404, 1414, 1469, 1491, 1494, 1501, 1506, 1513, 1522, 1690, 2999, 3024, 3034, 3042, 3044, 3060, 3063, 3065, 3087, 3100, 3107, 3114, 3116, 3132, 3142, 3232
Zero-point energy: 144.7 kcal/mol
Entropy at 298.15 K (vibrations below 60 cm^-1 counted as 60): 404.3 J/(mol K)
Rotational constants (GHz): 1.923, 1.465, 1.004

**CN(C)c1ccc2cc[nH]c2c1, C10H12N2**

24
CN(C)c1ccc2cc[nH]c2c1 C10H12N2
C 1.495 -2.520 0.101
N 0.732 -1.817 -0.905
C -0.228 -2.703 -1.547
C 0.235 -0.552 -0.528
C -0.453 0.227 -1.496
C -0.928 1.488 -1.214
C -0.720 2.037 0.060
C -1.047 3.282 0.692
C -0.554 3.222 1.964
N 0.064 2.003 2.157
C -0.025 1.263 1.005
C 0.448 -0.027 0.741
H 2.335 -1.910 0.429
H 0.895 -2.794 0.981
H 1.888 -3.435 -0.338
H -0.985 -3.069 -0.840
H 0.304 -3.559 -1.958
H -0.737 -2.200 -2.362
H -0.581 -0.170 -2.492
H -1.441 2.053 -1.981
H -1.576 4.113 0.261
H -0.590 3.946 2.758
H 0.510 1.708 3.004
H 0.960 -0.586 1.509

Vibrational wavenumbers, cm⁻¹: 51, 100, 178, 206, 219, 260, 307, 351, 373, 383, 410, 446, 494, 515, 604, 614, 654, 718, 732, 767, 802, 818, 835, 861, 915, 923, 960, 991, 1079, 1085, 1103, 1122, 1152, 1159, 1179, 1236, 1239, 1270, 1298, 1357, 1366, 1388, 1435, 1446, 1477, 1495, 1498, 1505, 1512, 1522, 1547, 1556, 1619, 1678, 2953, 2969, 3083, 3093, 3129, 3159, 3184, 3209, 3212, 3251, 3270, 3693
Zero-point energy: 127.2 kcal/mol
Entropy at 298.15 K (vibrations below 60 cm^-1 counted as 60): 415.2 J/(mol K)
Rotational constants (GHz): 2.421, 0.599, 0.493

**C[S@@](=O)[N@@]1C[C@@H]1O, C3H7NO2S**

14
C[S@@](=O)[N@@]1C[C@@H]1O C3H7NO2S
C -1.369 -0.082 1.663
S -1.502 0.364 -0.065
O -1.202 1.806 -0.136
N -0.129 -0.545 -0.521
C 0.557 -0.078 -1.748
C 1.163 0.116 -0.417
O 2.218 -0.623 0.075
H -1.490 -1.157 1.764
H -2.161 0.448 2.185
H -0.394 0.241 2.024
H 0.159 0.804 -2.236
H 0.896 -0.878 -2.390
H 1.169 1.123 -0.023
H 2.084 -1.540 -0.177

Vibrational wavenumbers, cm⁻¹: 77, 147, 192, 218, 257, 315, 372, 434, 459, 504, 672, 711, 833, 886, 955, 969, 1004, 1082, 1116, 1139, 1141, 1179, 1269, 1334, 1340, 1444, 1456, 1465, 1501, 3051, 3120, 3159, 3169, 3191, 3224, 3829
Zero-point energy: 67.5 kcal/mol
Entropy at 298.15 K (vibrations below 60 cm^-1 counted as 60): 364.5 J/(mol K)
Rotational constants (GHz): 3.946, 1.680, 1.435

**C[S@@](=O)[N@]1C[C@H]1O, C3H7NO2S**

14
C[S@@](=O)[N@]1C[C@H]1O C3H7NO2S
C -0.979 0.273 -1.997
S -1.061 -0.828 -0.591
O -0.143 -1.939 -0.901
N -0.304 0.276 0.469
C 1.182 0.234 0.515
C 0.362 -0.312 1.615
O 0.190 0.309 2.833
H -1.383 -0.270 -2.848
H 0.066 0.522 -2.170
H -1.568 1.163 -1.790
H 1.642 1.207 0.615
H 1.666 -0.484 -0.136
H 0.331 -1.388 1.718
H -0.000 1.236 2.666

Vibrational wavenumbers, cm⁻¹: 77, 160, 188, 219, 253, 287, 376, 418, 455, 534, 673, 712, 829, 896, 956, 979, 990, 1072, 1110, 1135, 1143, 1173, 1270, 1332, 1342, 1440, 1456, 1465, 1494, 3050, 3122, 3157, 3168, 3184, 3229, 3827
Zero-point energy: 67.4 kcal/mol
Entropy at 298.15 K (vibrations below 60 cm^-1 counted as 60): 364.6 J/(mol K)
Rotational constants (GHz): 4.782, 1.455, 1.372

**C#Cc1cc(F)cc(NC(C)=O)c1, C10H8FNO**

21
C#Cc1cc(F)cc(NC(C)=O)c1 C10H8FNO
C -4.372 -1.617 0.163
C -3.390 -0.941 -0.023
C -2.223 -0.143 -0.243
C -2.336 1.115 -0.841
C -1.179 1.841 -1.031
F -1.273 3.049 -1.604
C 0.080 1.398 -0.665
C 0.176 0.141 -0.069
N 1.394 -0.417 0.342
C 2.650 0.137 0.288
C 3.725 -0.737 0.889
O 2.883 1.234 -0.173
C -0.973 -0.624 0.140
H -5.237 -2.210 0.325
H -3.292 1.511 -1.146
H 0.951 2.006 -0.838
H 1.331 -1.334 0.747
H 3.757 -0.572 1.965
H 4.680 -0.446 0.466
H 3.549 -1.795 0.706
H -0.902 -1.599 0.602

Vibrational wavenumbers, cm⁻¹: 25, 40, 72, 108, 132, 162, 240, 253, 299, 323, 372, 411, 466, 521, 524, 551, 577, 593, 613, 631, 635, 664, 692, 729, 867, 874, 909, 925, 995, 1007, 1018, 1050, 1058, 1153, 1181, 1249, 1276, 1330, 1364, 1403, 1449, 1479, 1496, 1503, 1575, 1641, 1663, 1770, 2170, 3053, 3127, 3171, 3187, 3230, 3263, 3461, 3640
Zero-point energy: 97.5 kcal/mol
Entropy at 298.15 K (vibrations below 60 cm^-1 counted as 60): 460.4 J/(mol K)
Rotational constants (GHz): 1.279, 0.477, 0.348